Effects of one substituent (calculated, gas phase, 298.15 K, ±1.9 kJ/mol):

**Bond dissociation enthalpy**

substituent	molecule	product	bond dissociation enthalpy (kJ/mol)
dihydroxyboryl	CC(CN)B(O)O	C[CH]B(O)O + [CH2]N	331.7
formyl	CC(C=O)CN	C[CH]C=O + [CH2]N	303.4
acetamido	CC(=O)NC(C)CN	C[CH]NC(C)=O + [CH2]N	327.3
allyl	C=CCC(C)CN	C=CC[CH]C + [CH2]N	340.1
methyl	CC(C)CN	C[CH]C + [CH2]N	336.9
4-methoxyphenyl	COc1ccc(C(C)CN)cc1	C[CH]c1ccc(OC)cc1 + [CH2]N	292.4
benzyl	CC(CN)Cc1ccccc1	C[CH]Cc1ccccc1 + [CH2]N	341.7
methoxycarbonyl	COC(=O)C(C)CN	C[CH]C(=O)OC + [CH2]N	318.6

substituent	molecule	product	bond dissociation enthalpy (kJ/mol)
fluoro	CC(C)CC(C)CF	[CH2]C(C)C + C[CH]CF	368.9
chloro	CC(C)CC(C)CCl	[CH2]C(C)C + C[CH]CCl	362.5
nitro	CC(C)CC(C)C[N+](=O)[O-]	[CH2]C(C)C + C[CH]C[N+](=O)[O-]	368.0
bromo	CC(C)CC(C)CBr	[CH2]C(C)C + C[CH]CBr	354.8
H	CC(C)CC(C)C	C[CH]C + [CH2]C(C)C	364.3
amino	CC(C)CC(C)CN	[CH2]C(C)C + C[CH]CN	366.6
methyl	CCC(C)CC(C)C	C[CH]CC + [CH2]C(C)C	362.5
methoxycarbonyl	COC(=O)CC(C)CC(C)C	C[CH]CC(=O)OC + [CH2]C(C)C	367.6

**Proton affinity**

substituent	molecule	product	proton affinity (kJ/mol)
bromo	C#Cc1nccc(Br)n1	C#Cc1nccc(Br)[nH+]1	876.5
hydroxymethyl	C#Cc1nccc(CO)n1	C#Cc1nccc(CO)[nH+]1	919.6
2-oxopropyl	C#Cc1nccc(CC(C)=O)n1	C#Cc1nccc(CC(C)=O)[nH+]1	936.6
methylsulfonyl	C#Cc1nccc(S(C)(=O)=O)n1	C#Cc1nccc(S(C)(=O)=O)[nH+]1	869.6
vinyl	C#Cc1nccc(C=C)n1	C#Cc1nccc(C=C)[nH+]1	910.7
mercapto	C#Cc1nccc(S)n1	C#Cc1nccc(S)[nH+]1	890.1
hydroxy	C#Cc1nccc(O)n1	C#Cc1nccc(O)[nH+]1	879.6
trifluoromethyl	C#Cc1nccc(C(F)(F)F)n1	C#Cc1nccc(C(F)(F)F)[nH+]1	855.9